Enthalpies of isomers of C12H23N, computed (isolated molecules, 298.15 K, machine-learned potential, ±0.01 eV):

isomer	enthalpy above the lowest of these (eV)
C1CCN[C@H]2CCCCC[C@H]2CC1	0.010
C1CCN[C@H]2CCCCC[C@@H]2CC1	0.000